## Calculated geometry and vibrations (isolated molecules, Å, at the energy minimum)

### C[S@](=O)C[C@H](CC=O)B(O)O, C5H11BO4S

22
C[S@](=O)C[C@H](CC=O)B(O)O C5H11BO4S
C -3.3376 0.4145 0.3615
C 0.7575 0.3935 -0.1205
C 2.3594 -0.6585 -1.8013
H 3.2122 0.4026 0.5825
H -4.1576 -0.2853 0.4984
H -0.8863 1.4056 0.8988
O 2.8032 0.0977 1.3976
H 2.5257 -1.3886 -2.6108
H 0.3112 -0.4215 -2.1031
H -1.0241 1.3972 -0.8738
O -1.6070 -1.3277 1.3050
O 3.2651 0.0566 -1.4393
H -0.1282 -0.8063 2.1203
H 1.2862 1.3004 -0.4317
H -3.5342 1.0574 -0.4945
H 0.7126 -1.6477 -0.9390
O 0.7889 -0.5533 2.3194
C -0.7127 0.8137 -0.0021
H -3.1841 0.9966 1.2680
C 0.9648 -0.6266 -1.2450
S -1.8731 -0.5679 0.0472
B 1.4580 -0.0524 1.2623

Harmonic vibrations (cm^-1): 34, 72, 96, 109, 154, 193, 196, 211, 222, 242, 258, 310, 356, 375, 481, 575, 643, 662, 682, 691, 710, 745, 788, 822, 871, 934, 956, 982, 1009, 1056, 1080, 1096, 1113, 1164, 1177, 1220, 1247, 1296, 1321, 1342, 1380, 1396, 1420, 1444, 1456, 1460, 1474, 1482, 1772, 2954, 2996, 3015, 3026, 3042, 3046, 3088, 3152, 3161, 3586, 3811
Zero-point energy: 108.2 kcal/mol
Entropy at 298.15 K (vibrations below 60 cm^-1 counted as 60): 462.5 J/(mol K)
Rotational constants (GHz): 1.589, 0.594, 0.490

### C[S@](=O)C[C@@H](CC=O)B(O)O, C5H11BO4S

22
C[S@](=O)C[C@@H](CC=O)B(O)O C5H11BO4S
H -2.3740 1.4664 2.2376
H 0.5428 -1.4714 -0.9662
H 2.8418 -1.7681 1.1852
H 0.9168 1.4274 1.6573
C -2.6684 0.8286 -1.5303
C 0.5826 -0.7366 -0.1571
O -0.0081 1.5093 1.9557
O -2.2297 1.0293 1.3952
H -1.4593 -0.8379 -1.8902
C -1.7374 -0.2381 -1.0146
S 2.2279 -0.0089 -0.2875
B -0.9001 1.0107 1.0760
H -2.3079 -0.8980 -0.3580
O 2.3887 0.9535 0.8441
H 2.9639 -2.2628 -0.5388
C 3.1488 -1.4709 0.1845
C -0.5068 0.3357 -0.3172
H -3.6808 0.4840 -1.8046
H -0.1154 1.1304 -0.9630
O -2.3537 1.9824 -1.6844
H 4.2011 -1.1993 0.1791
H 0.5273 -1.2658 0.7970

Harmonic vibrations (cm^-1): 32, 58, 77, 101, 118, 160, 195, 211, 217, 252, 268, 332, 367, 380, 441, 484, 579, 655, 679, 700, 713, 743, 790, 838, 900, 925, 955, 974, 1025, 1039, 1072, 1082, 1109, 1158, 1169, 1207, 1242, 1298, 1321, 1340, 1383, 1405, 1418, 1446, 1454, 1465, 1466, 1475, 1783, 2934, 3003, 3015, 3022, 3046, 3076, 3082, 3153, 3161, 3530, 3851
Zero-point energy: 107.8 kcal/mol
Entropy at 298.15 K (vibrations below 60 cm^-1 counted as 60): 470.8 J/(mol K)
Rotational constants (GHz): 1.565, 0.563, 0.482